Reaction energies, calculated (isolated molecules, 298.15 K, ±0.03 eV)

reaction: type, ΔH (eV), ΔG (eV)
- O=C(O)C(=O)CB(O)O + CO (methanol) → COC(O)(CB(O)O)C(=O)O: addition of methanol to the carbonyl group, -0.344, 0.234
- O=C(O)C(=O)CB(O)O + C (methane) → CC(=O)O (acetic acid) + O=CCB(O)O: exchange of groups with methane, 0.140, -0.014
- O=C(O)C(=O)CB(O)O → O=CCB(O)O + O=C=O (carbon dioxide): loss of carbon dioxide, -0.254, -0.755
- O=C(O)C(=O)CB(O)O + CO (methanol) → COC(=O)C(=O)CB(O)O + O (water): esterification with methanol, -0.107, -0.066
- O=C(O)C(=O)CC1CC1 + ClCl (chlorine) → O=C(O)C(=O)C(Cl)C1CC1 + Cl (hydrogen chloride): chlorination of a saturated carbon, -1.140, -1.122
- O=C(O)C(=O)CC1CC1 + [H][H] (hydrogen) → CC(C)CC(=O)C(=O)O: opening of the three-membered ring with hydrogen, -1.660, -1.317
- O=C(O)C(=O)CC1CC1 + O (water) → O=C(O)C(O)(O)CC1CC1: hydration of the carbonyl group, -0.318, 0.179
- O=C(O)C(=O)CC1CC1 + C#N (hydrogen cyanide) → N#CC(O)(CC1CC1)C(=O)O: addition of hydrogen cyanide to the carbonyl group, -0.544, -0.057
- O=C(O)C(=O)CC1CCC1 + [H][H] (hydrogen) → O=C(O)C(O)CC1CCC1: hydrogenation of the C=O bond, -0.831, -0.439
- O=C(O)C(=O)CC1CCC1 + C (methane) → CC(=O)CC1CCC1 ((2-oxopropyl)cyclobutane) + O=CO (formic acid): exchange of groups with methane, 0.141, 0.023
- O=C(O)C(=O)CC1CCC1 + ClCl (chlorine) → O=C(O)C(=O)CC1(Cl)CCC1 + Cl (hydrogen chloride): chlorination of a saturated carbon, -1.342, -1.297
- O=C(O)C(=O)CCc1ccccc1 → O=CCCc1ccccc1 + O=C=O (carbon dioxide): loss of carbon dioxide, -0.276, -0.782
- O=C(O)C(=O)CCc1ccccc1 + C (methane) → CCCc1ccccc1 + O=CC(=O)O: exchange of groups with methane, 0.523, 0.398
- O=C(O)C(=O)CCc1ccccc1 + ClCl (chlorine) → O=C(O)C(=O)C(Cl)Cc1ccccc1 + Cl (hydrogen chloride): chlorination of a saturated carbon, -1.136, -1.111
- O=C(O)C(=O)CCc1ccccc1 + ClCl (chlorine) → O=C(O)C(=O)CC(Cl)c1ccccc1 + Cl (hydrogen chloride): chlorination of a saturated carbon, -1.227, -1.201
- O=C(O)C(=O)COC(F)(F)F + CO (methanol) → COC(=O)C(=O)COC(F)(F)F + O (water): esterification with methanol, -0.171, -0.126
- O=C(O)C(=O)COC(F)(F)F + O (water) → O=C(O)C(O)(O)COC(F)(F)F: hydration of the carbonyl group, -0.469, 0.022
- O=C(O)C(=O)COC(F)(F)F + ClCl (chlorine) → O=C(O)C(=O)C(Cl)OC(F)(F)F + Cl (hydrogen chloride): chlorination of a saturated carbon, -1.014, -0.988
- O=C(O)C(=O)COC(F)(F)F + CN (methylamine) → CN=C(COC(F)(F)F)C(=O)O + O (water): imine formation with methylamine, -0.313, -0.244
- O=C(O)C(=O)C[N+](=O)[O-] + CN (methylamine) → CN=C(C[N+](=O)[O-])C(=O)O + O (water): imine formation with methylamine, -0.376, -0.302
- O=C(O)C(=O)C[N+](=O)[O-] + [H][H] (hydrogen) → O=C(O)C(O)C[N+](=O)[O-]: hydrogenation of the C=O bond, -1.061, -0.661
- O=C(O)C(=O)C[N+](=O)[O-] + ClCl (chlorine) → O=C(O)C(=O)C(Cl)[N+](=O)[O-] + Cl (hydrogen chloride): chlorination of a saturated carbon, -0.909, -0.862
- O=C(O)C(=O)C[N+](=O)[O-] → O=CC[N+](=O)[O-] + O=C=O (carbon dioxide): loss of carbon dioxide, -0.378, -0.867
- O=C(O)C(=O)Cc1ccc(C(F)(F)F)cc1 + ClCl (chlorine) → O=C(O)C(=O)C(Cl)c1ccc(C(F)(F)F)cc1 + Cl (hydrogen chloride): chlorination of a saturated carbon, -1.057, -1.028
- O=C(O)C(=O)Cc1ccc(C(F)(F)F)cc1 + CN (methylamine) → CN=C(Cc1ccc(C(F)(F)F)cc1)C(=O)O + O (water): imine formation with methylamine, -0.290, -0.225
- O=C(O)C(=O)Cc1ccc(C(F)(F)F)cc1 + NO (hydroxylamine) → O=C(O)C(Cc1ccc(C(F)(F)F)cc1)=NO + O (water): oxime formation, -0.626, -0.545
- O=C(O)C(=O)Cc1ccc(C(F)(F)F)cc1 + [H][H] (hydrogen) → O=C(O)C(O)Cc1ccc(C(F)(F)F)cc1: hydrogenation of the C=O bond, -0.907, -0.521
- O=C(O)C(=O)Cc1ccco1 + O[N+](=O)[O-] (nitric acid) → O=C(O)C(=O)Cc1occc1[N+](=O)[O-] + O (water): nitration of the aromatic ring with nitric acid, -1.235, -1.150
- O=C(O)C(=O)Cc1ccco1 + CO (methanol) → COC(=O)C(=O)Cc1ccco1 + O (water): esterification with methanol, -0.149, -0.106
- O=C(O)C(=O)Cc1ccco1 + ClCl (chlorine) → O=C(O)C(=O)C(Cl)c1ccco1 + Cl (hydrogen chloride): chlorination of a saturated carbon, -1.024, -0.996
- O=C(O)C(=O)Cc1ccco1 + C (methane) → CC(=O)O (acetic acid) + O=CCc1ccco1: exchange of groups with methane, 0.088, -0.059